**Computed hydrolysis of the C(=O)-O bond with O by substituent (isolated molecules, 298.15 K, machine-learned potential, ±2 kJ/mol)**

substituent: molecule, product, reaction enthalpy (kJ/mol)
nitro: COC(=O)C(N)[N+](=O)[O-], CO + NC(C(=O)O)[N+](=O)[O-], 26
cyclopropyl: COC(=O)C(N)C1CC1, CO + NC(C(=O)O)C1CC1, 20
methoxy: COC(=O)C(N)OC, CO + COC(N)C(=O)O, 21
vinyl: C=CC(N)C(=O)OC, C=CC(N)C(=O)O + CO, 22
phenyl: COC(=O)C(N)c1ccccc1, CO + NC(C(=O)O)c1ccccc1, 22
bromo: COC(=O)C(N)Br, CO + NC(Br)C(=O)O, 24
acetyl: COC(=O)C(N)C(C)=O, CC(=O)C(N)C(=O)O + CO, 9
hydroxy: COC(=O)C(N)O, CO + NC(O)C(=O)O, 17